**Vibrations of C[Si@](CO)(CS(C)(=O)=O)c1nnccc1[C@H](Cl)Cc1cnccn1, C14H19ClN4O3SSi, calculated (gas phase, harmonic)**

Harmonic vibrations (cm^-1): 15, 31, 44, 55, 76, 78, 82, 88, 98, 109, 116, 125, 135, 149, 164, 184, 191, 196, 213, 231, 236, 253, 262, 307, 316, 341, 369, 377, 396, 415, 428, 448, 493, 522, 529, 567, 602, 604, 628, 645, 653, 681, 706, 714, 746, 751, 764, 788, 799, 803, 818, 824, 834, 852, 861, 869, 893, 962, 963, 979, 987, 995, 998, 1036, 1044, 1059, 1062, 1079, 1096, 1111, 1152, 1157, 1163, 1167, 1170, 1181, 1196, 1221, 1253, 1269, 1276, 1300, 1306, 1334, 1351, 1354, 1358, 1361, 1386, 1423, 1431, 1437, 1454, 1459, 1463, 1464, 1469, 1474, 1486, 1513, 1579, 1584, 1614, 1626, 2986, 3039, 3047, 3051, 3062, 3074, 3112, 3113, 3126, 3134, 3138, 3159, 3167, 3180, 3188, 3193, 3197, 3208, 3713
Zero-point energy: 206.1 kcal/mol
Entropy at 298.15 K (vibrations below 60 cm^-1 counted as 60): 704.8 J/(mol K)
Rotational constants (GHz): 0.214, 0.200, 0.154